**Calculated conformers of CC[C@H](C=O)Cc1ccco1 (isolated molecules, atoms numbered as in the SMILES, hydrogens last, ±0.004 eV)**

{"conformer": "1", "shape": "C1-C2-C3-C4 68°; C2-C3-C4-O5 -127°; C2-C3-C6-C7 -56°; C3-C6-C7-C8 119°", "energy_above_the_lowest_ev": 0.000}
{"conformer": "2", "shape": "C1-C2-C3-C4 -170°; C2-C3-C4-O5 -137°; C2-C3-C6-C7 51°; C3-C6-C7-C8 86°", "energy_above_the_lowest_ev": 0.013}
{"conformer": "3", "shape": "C1-C2-C3-C4 -71°; C2-C3-C4-O5 -10°; C2-C3-C6-C7 -67°; C3-C6-C7-C8 117°", "energy_above_the_lowest_ev": 0.022}
{"conformer": "4", "shape": "C1-C2-C3-C4 68°; C2-C3-C4-O5 -114°; C2-C3-C6-C7 -163°; C3-C6-C7-C8 -98°", "energy_above_the_lowest_ev": 0.036}
{"conformer": "5", "shape": "C1-C2-C3-C4 -167°; C2-C3-C4-O5 -109°; C2-C3-C6-C7 -168°; C3-C6-C7-C8 -101°", "energy_above_the_lowest_ev": 0.039}